Bonds broken and formed (calculated, gas phase, 298.15 K, bond dissociation enthalpies in kJ/mol, machine-learned potential, ±2 kJ/mol)

NCc1cnc[nH]1 + hydrogen peroxide, OO → ONCc1cnc[nH]1 + water, O; broken N-H in NCc1cnc[nH]1 420.7, O-O in hydrogen peroxide, OO 209.5; formed N-O in ONCc1cnc[nH]1 268.9, H-O in water, O 496.4; ΔH 630.2 - 765.3 = -135.1 kJ/mol

CCC1COC(CN)C1 + bromine, BrBr → hydrogen bromide, Br + CC(Br)C1COC(CN)C1; broken H-C in CCC1COC(CN)C1 412.7, Br-Br in bromine, BrBr 192.5; formed H-Br in hydrogen bromide, Br 364.7, C-Br in CC(Br)C1COC(CN)C1 295.8; ΔH 605.2 - 660.5 = -55.3 kJ/mol

CSCC1CC1 + ammonia, N → aminomethylcyclopropane, NCC1CC1 + methanethiol, CS; broken C-S in CSCC1CC1 293.7, N-H in ammonia, N 448.6; formed C-N in aminomethylcyclopropane, NCC1CC1 347.3, S-H in methanethiol, CS 360.3; ΔH 742.3 - 707.6 = 34.7 kJ/mol